**Isomers of C11H10N2, calculated (isolated molecules, 298.15 K, ±0.2 kcal/mol)**

isomer: ΔH relative to the lowest isomer listed (kcal/mol)
C=CC/N=C\c1ccc(C#N)cc1: 5.5
C=CC/N=C/c1ccc(C#N)cc1: 0.0